Isomers (computed, gas phase, 298.15 K, ±1.3 kJ/mol)

C13H21BrN2O2S2

isomer: relative enthalpy (kJ/mol)
CC(=O)[C@]1(Br)C[C@@]1(NC(=O)N[C@@H]1CCSCS1)C(C)C: 0.0
CC(=O)[C@]1(Br)C[C@]1(NC(=O)N[C@H]1CCSCS1)C(C)C: 12.3
CC(=O)[C@]1(Br)C[C@]1(NC(=O)N[C@@H]1CCSCS1)C(C)C: 12.5
CC(=O)[C@]1(Br)C[C@@]1(NC(=O)N[C@H]1CCSCS1)C(C)C: 13.7

C9H15BO3

C=C[C@H](OC/C=C/C(=C)C)B(O)O: 0.0
C=C[C@H](OC/C=C\C(=C)C)B(O)O: 21.4

C6H12ClNO

CC(=O)NC[C@H](C)CCl: 0.0
Cl[C@H]1CCCOCNC1: 127.0

C11H14F6N4O3

CCC[C@H](C)[C@](CO)(n1c([N+](=O)[O-])nnc1C(F)(F)F)C(F)(F)F: 0.0
CCC[C@H](C)[C@@](CO)(n1c([N+](=O)[O-])nnc1C(F)(F)F)C(F)(F)F: 1.7